# Calculated geometry and vibrations (gas phase, Å, at the energy minimum)

## C#CC[SiH2]c1ccco1, C7H8OSi

17
C#CC[SiH2]c1ccco1 C7H8OSi
C -3.201 -0.733 2.853
C 2.399 1.369 -1.348
H 3.318 -0.013 -2.751
C 0.573 0.209 -0.945
H -1.561 -1.383 -0.693
H -2.006 0.978 -0.397
C -0.832 -0.282 1.731
H -0.381 0.635 2.115
O 1.243 1.374 -0.642
H 1.045 -1.462 -2.252
H -0.134 -1.095 1.935
C 2.504 0.244 -2.097
C 1.318 -0.508 -1.835
H -4.151 -0.910 3.292
Si -1.058 -0.118 -0.130
C -2.111 -0.530 2.379
H 3.035 2.224 -1.216

Vibrational wavenumbers, cm⁻¹: 39, 53, 59, 132, 187, 254, 330, 400, 485, 491, 606, 621, 635, 653, 696, 728, 764, 838, 849, 858, 889, 900, 919, 955, 964, 1027, 1099, 1147, 1171, 1192, 1196, 1238, 1401, 1446, 1498, 1594, 2168, 2264, 2271, 3045, 3094, 3254, 3266, 3288, 3465
Zero-point energy: 326 kJ/mol
Entropy at 298.15 K (vibrations below 60 cm^-1 counted as 60): 410.3 J/(mol K)
Rotational constants (GHz): 5.234, 0.607, 0.577

## O=[N+]([O-])[C@@H](Oc1nnon1)[C@H](S)B(O)O, C3H5BN4O6S

20
O=[N+]([O-])[C@@H](Oc1nnon1)[C@H](S)B(O)O C3H5BN4O6S
O -0.063 -2.917 -0.081
O -1.913 -1.882 -0.566
O -0.851 0.462 -0.344
H 1.323 1.022 3.240
C -1.184 0.732 -1.600
H 1.351 -1.340 1.306
N -0.735 -1.918 -0.287
C 0.032 -0.606 -0.164
H 0.782 -0.645 -0.953
B 1.539 0.827 1.324
N -2.173 1.801 -3.119
O 2.084 1.298 0.174
N -2.052 1.760 -1.870
O 1.783 1.439 2.505
C 0.663 -0.500 1.206
H -0.517 -1.936 2.697
H 2.626 2.077 0.313
S -0.545 -0.606 2.558
N -0.762 0.128 -2.667
O -1.389 0.802 -3.672

Vibrational wavenumbers, cm⁻¹: 35, 45, 52, 60, 78, 111, 119, 167, 185, 232, 250, 292, 362, 389, 401, 431, 494, 558, 584, 596, 643, 644, 680, 724, 748, 752, 768, 822, 878, 934, 946, 973, 1013, 1031, 1044, 1052, 1112, 1154, 1183, 1272, 1319, 1340, 1381, 1390, 1397, 1463, 1493, 1626, 1639, 2703, 3088, 3114, 3812, 3853
Zero-point energy: 320 kJ/mol
Entropy at 298.15 K (vibrations below 60 cm^-1 counted as 60): 511.3 J/(mol K)
Rotational constants (GHz): 0.784, 0.398, 0.319

## CN(C)CN[C@@H]1CCC[C@@H]2CN[C@@H](F)C[C@@H]21, C12H24FN3

40
CN(C)CN[C@@H]1CCC[C@@H]2CN[C@@H](F)C[C@@H]21 C12H24FN3
H 3.209 -1.958 -0.698
H -0.787 -1.770 3.534
H -2.150 2.661 2.269
C -0.101 -1.765 1.488
H 2.167 1.545 -2.671
H 0.054 1.499 1.929
H 4.470 -0.794 -1.143
C 1.221 -0.770 -1.894
H 0.529 -0.655 3.213
N 2.520 -0.205 -1.587
H 3.004 0.284 -3.602
H 0.569 0.070 -2.166
C 0.402 -0.793 0.429
H -3.782 0.820 -1.033
C -0.403 -1.057 2.804
C 2.907 0.748 -2.608
H 0.651 -2.542 1.628
C 3.527 -1.243 -1.450
C -1.394 0.084 2.602
H -0.046 -2.120 -1.066
C -0.882 1.070 1.555
C -1.849 2.222 1.317
C -2.829 1.121 -0.601
N -3.057 1.738 0.648
H -0.079 1.119 -0.417
H -1.653 -0.404 -1.492
C -1.864 -0.037 -0.487
N 0.735 -1.548 -0.775
H 3.690 -1.782 -2.397
H 1.338 -0.356 0.789
C -0.573 0.378 0.219
H 3.868 1.189 -2.347
H -1.348 2.999 0.729
H -2.372 -0.836 0.056
H -1.007 -2.265 1.128
H -3.753 2.464 0.569
F -2.277 2.036 -1.543
H -1.561 0.612 3.543
H 1.269 -1.446 -2.764
H -2.363 -0.314 2.292

Vibrational wavenumbers, cm⁻¹: 27, 52, 65, 107, 122, 153, 171, 201, 221, 246, 261, 295, 321, 334, 348, 361, 402, 422, 426, 451, 471, 498, 567, 576, 588, 627, 695, 728, 776, 812, 844, 855, 868, 899, 904, 926, 946, 967, 993, 1011, 1024, 1049, 1067, 1070, 1075, 1088, 1106, 1116, 1126, 1148, 1158, 1178, 1187, 1204, 1215, 1231, 1238, 1250, 1274, 1278, 1308, 1312, 1314, 1320, 1342, 1346, 1360, 1363, 1370, 1381, 1383, 1397, 1413, 1426, 1429, 1437, 1450, 1468, 1482, 1491, 1495, 1497, 1499, 1503, 1510, 1512, 1514, 1518, 1522, 1525, 2922, 2933, 2938, 2990, 3000, 3009, 3015, 3020, 3031, 3033, 3039, 3054, 3072, 3074, 3078, 3081, 3085, 3086, 3095, 3101, 3123, 3147, 3540, 3562
Zero-point energy: 960 kJ/mol
Entropy at 298.15 K (vibrations below 60 cm^-1 counted as 60): 519.0 J/(mol K)
Rotational constants (GHz): 0.730, 0.363, 0.283